Bonds broken and formed, calculated (gas phase, 298.15 K, bond dissociation enthalpies in kcal/mol, ±0.5 kcal/mol)

CC(=O)OCC(Br)CO + ClCl (chlorine) → CC(=O)OCl + OCC(Br)CCl; broken O-C in CC(=O)OCC(Br)CO 87.7, Cl-Cl in ClCl (chlorine) 57.8; formed O-Cl in CC(=O)OCl 47.0, C-Cl in OCC(Br)CCl 81.9; ΔH 145.5 - 128.9 = 16.6 kcal/mol

NCCOC(=O)NCS + ClCl (chlorine) → O=C(NCS)OCCCl + NCl; broken C-N in NCCOC(=O)NCS 87.0, Cl-Cl in ClCl (chlorine) 57.8; formed C-Cl in O=C(NCS)OCCCl 84.7, N-Cl in NCl 61.3; ΔH 144.8 - 146.0 = -1.2 kcal/mol